Computed positions (Å) and forces (eV/Å, ±0.009), one bond to hydrogen stretched or pressed. Atoms in the order of the SMILES, hydrogens last

molecule                    bond    relaxed length (Å)  length (Å)  force on H, away from its neighbour (eV/Å)  energy above the relaxed shape (eV)
N/C=C/C[SiH3]               N1–H7   1.006               1.309       -5.492                                      1.144
CO/C(C)=N\CNC(C)=O          C1–H11  1.090               1.307       -3.921                                      0.526
CSCCC#N                     C4–H12  1.089               1.198       -2.646                                      0.160
CN(C)[C@@H](O)/C=C\C(=O)CF  C4–H18  1.094               1.006       3.629                                       0.146

N/C=C/C[SiH3]

atom x y z Fx Fy Fz
N1 -0.218 -0.016 -2.783 2.247 -3.240 -2.969
C2 0.368 0.101 -1.519 0.183 -0.347 -0.114
C3 -0.251 0.502 -0.404 -0.117 -0.010 0.010
C4 0.437 0.683 0.916 0.013 0.092 -0.033
Si5 -0.164 -0.568 2.176 -0.021 -0.012 0.012
H6 -1.224 -0.068 -2.760 -0.068 -0.322 -0.117
H7 0.277 -0.988 -3.506 -2.241 3.871 3.203
H8 1.434 -0.093 -1.506 -0.014 0.025 0.002
H9 -1.319 0.698 -0.438 -0.009 -0.037 0.013
H10 1.517 0.573 0.798 0.011 -0.002 -0.001
H11 0.266 1.688 1.311 0.008 -0.016 0.008
H12 0.212 -1.931 1.753 0.003 -0.006 -0.004
H13 -1.637 -0.498 2.282 0.003 -0.001 0.000
H14 0.413 -0.307 3.513 0.003 0.005 -0.010

CO/C(C)=N\CNC(C)=O

atom x y z Fx Fy Fz
C1 -2.067 -2.082 2.013 -3.051 0.617 -1.165
O2 -1.193 -1.178 1.347 -0.294 -0.185 0.181
C3 -1.072 -1.248 -0.004 0.015 0.007 -0.132
C4 -1.855 -2.276 -0.754 0.009 -0.008 -0.037
N5 -0.300 -0.446 -0.610 -0.019 -0.027 0.031
C6 0.416 0.513 0.203 0.035 0.011 0.006
N7 1.221 1.302 -0.704 -0.025 -0.025 -0.005
C8 2.019 2.294 -0.255 0.017 -0.005 -0.004
C9 2.796 3.047 -1.307 -0.006 0.025 -0.008
O10 2.100 2.569 0.932 -0.005 0.005 0.011
H11 -3.303 -1.927 1.619 3.682 -0.506 1.252
H12 -1.994 -1.835 3.066 -0.178 0.072 -0.040
H13 -1.760 -3.115 1.863 -0.188 0.008 -0.113
H14 -1.622 -2.173 -1.808 0.006 0.007 0.013
H15 -1.599 -3.283 -0.428 -0.009 -0.001 0.005
H16 -2.926 -2.141 -0.608 0.014 -0.002 -0.001
H17 -0.265 1.162 0.757 -0.002 0.004 0.000
H18 1.057 0.021 0.937 -0.007 0.006 -0.006
H19 1.160 1.072 -1.679 0.000 0.007 0.008
H20 2.461 4.082 -1.306 0.012 -0.012 -0.002
H21 3.848 3.036 -1.036 -0.005 0.000 0.001
H22 2.674 2.633 -2.306 -0.001 -0.001 0.005

CSCCC#N

atom x y z Fx Fy Fz
C1 -1.452 1.358 0.842 0.000 0.021 -0.035
S2 -1.720 -0.356 0.360 -0.002 0.002 0.005
C3 -0.012 -0.920 0.276 0.015 0.129 -0.011
C4 0.726 -0.398 -0.959 0.044 2.359 0.048
C5 2.110 -0.872 -0.985 -0.048 0.106 0.003
N6 3.197 -1.267 -0.969 0.010 -0.011 -0.003
H7 -0.922 1.918 0.074 -0.018 -0.013 0.018
H8 -2.435 1.802 0.974 -0.001 -0.008 0.003
H9 -0.910 1.411 1.783 0.010 -0.004 0.016
H10 0.512 -0.631 1.186 -0.001 -0.002 -0.001
H11 -0.053 -2.007 0.250 0.004 -0.026 -0.023
H12 0.740 0.800 -0.969 -0.007 -2.646 0.000
H13 0.219 -0.728 -1.863 -0.007 0.091 -0.021

CN(C)[C@@H](O)/C=C\C(=O)CF

atom x y z Fx Fy Fz
C1 -2.352 -1.682 -0.856 0.046 -0.011 -0.001
N2 -1.848 -0.689 0.082 -0.078 0.087 0.041
C3 -2.785 0.424 0.186 -0.012 -0.050 0.025
C4 -0.515 -0.274 -0.250 -1.804 2.793 0.704
O5 -0.519 0.562 -1.402 -0.001 0.086 -0.056
C6 0.116 0.418 0.933 -0.027 0.088 0.069
C7 1.417 0.726 1.072 -0.017 -0.010 0.017
C8 2.438 0.450 0.055 -0.008 0.013 0.021
O9 2.203 0.124 -1.098 0.000 -0.017 -0.019
C10 3.900 0.571 0.441 -0.008 -0.004 0.028
F11 4.075 0.926 1.762 -0.001 -0.011 -0.024
H12 -3.321 -2.036 -0.509 -0.004 -0.009 0.006
H13 -2.467 -1.281 -1.868 -0.007 0.006 -0.007
H14 -1.669 -2.529 -0.889 -0.011 0.002 -0.006
H15 -3.725 0.051 0.590 0.013 0.009 -0.010
H16 -2.976 0.897 -0.782 -0.001 0.008 -0.015
H17 -2.402 1.184 0.863 0.005 0.004 0.002
H18 0.016 -1.105 -0.448 1.905 -2.997 -0.749
H19 0.399 0.588 -1.700 -0.020 -0.005 -0.003
H20 -0.543 0.639 1.763 0.014 0.008 -0.004
H21 1.764 1.172 1.993 0.001 -0.006 -0.011
H22 4.382 -0.389 0.266 0.003 0.001 0.003
H23 4.363 1.327 -0.190 0.011 0.013 -0.010